## Enthalpies of homolysis (calculated, isolated molecules, 298.15 K, ±0.5 kcal/mol)

### CC(=O)NCOCS(C)(=O)=O

bond  radicals formed                 enthalpy of homolysis (kcal/mol)
C-C   [CH3] + CS(=O)(=O)COCN[C]=O     89.7
C-N   C[C]=O + CS(=O)(=O)COC[NH]      97.6
C-N   CC([NH])=O + [CH2]OCS(C)(=O)=O  99.5
C-O   [CH2]NC(C)=O + CS(=O)(=O)C[O]   87.2
C-O   CC(=O)NC[O] + [CH2]S(C)(=O)=O   89.4
C-S   [CH2]OCNC(C)=O + C[S](=O)=O     70.7
C-S   CC(=O)NCOC[S](=O)=O + [CH3]     71.9
C-H   [CH2]C(=O)NCOCS(C)(=O)=O + [H]  98.9
N-H   CC(=O)[N]COCS(C)(=O)=O + [H]    111.2
C-H   CC(=O)N[CH]OCS(C)(=O)=O + [H]   96.8
C-H   CC(=O)NCO[CH]S(C)(=O)=O + [H]   96.9
C-H   [CH2]S(=O)(=O)COCNC(C)=O + [H]  105.3

### CC(C)(C)c1c(O)cccc1C(N)=O

bond  radicals formed                      enthalpy of homolysis (kcal/mol)
C-C   [CH3] + C[C](C)c1c(O)cccc1C(N)=O     72.2
C-C   C[C](C)C + NC(=O)c1[c]c(O)ccc1       87.8
C-O   CC(C)(C)c1[c]cccc1C(N)=O + [OH]      104.0
C-C   CC(C)(C)c1[c]cccc1O + N[C]=O         90.0
C-N   CC(C)(C)c1c(O)cccc1[C]=O + [NH2]     95.3
C-H   [CH2]C(C)(C)c1c(O)cccc1C(N)=O + [H]  97.3
O-H   CC(C)(C)c1c([O])cccc1C(N)=O + [H]    85.2
C-H   CC(C)(C)c1c(O)[c]ccc1C(N)=O + [H]    112.8
C-H   CC(C)(C)c1c(O)c[c]cc1C(N)=O + [H]    113.3
C-H   CC(C)(C)c1c(C(N)=O)[c]ccc1O + [H]    113.1
N-H   CC(C)(C)c1c(O)cccc1C([NH])=O + [H]   112.2

### CC(=O)Oc1cccc2ccc(N)cc12

bond  radicals formed                     enthalpy of homolysis (kcal/mol)
C-C   [CH3] + Nc1ccc2cccc(O[C]=O)c2c1     93.1
C-O   C[C]=O + Nc1ccc2cccc([O])c2c1       68.1
C-O   CC([O])=O + Nc1ccc2ccc[c]c2c1       100.3
C-N   CC(=O)Oc1cccc2cc[c]cc12 + [NH2]     104.8
C-H   [CH2]C(=O)Oc1cccc2ccc(N)cc12 + [H]  98.5
C-H   CC(=O)Oc1[c]ccc2ccc(N)cc12 + [H]    113.7
C-H   CC(=O)Oc1c[c]cc2ccc(N)cc12 + [H]    113.3
C-H   CC(=O)Oc1cc[c]c2ccc(N)cc12 + [H]    113.5
C-H   CC(=O)Oc1cccc2[c]cc(N)cc12 + [H]    113.2
C-H   CC(=O)Oc1cccc2c[c]c(N)cc12 + [H]    113.2
N-H   CC(=O)Oc1cccc2ccc([NH])cc12 + [H]   89.9
C-H   CC(=O)Oc1cccc2ccc(N)[c]c12 + [H]    114.1

### Fc1cc(C(F)F)no1

bond  radicals formed          enthalpy of homolysis (kcal/mol)
C-F   [F] + FC(F)c1c[c]on1     129.4
C-C   Fc1c[c]no1 + F[CH]F      108.4
C-F   F[CH]c1cc(F)on1 + [F]    109.6
C-H   Fc1[c]c(C(F)F)no1 + [H]  124.3
C-H   F[C](F)c1cc(F)on1 + [H]  103.8

### C=C(C)CSC(=O)CS(C)=O

bond  radicals formed                 enthalpy of homolysis (kcal/mol)
C-C   C=[C]CSC(=O)CS(C)=O + [CH3]     101.3
C-C   C=[C]C + [CH2]SC(=O)CS(C)=O     93.8
C-S   [CH2]C(=C)C + CS(=O)CC(=O)[S]   64.1
C-S   C=C(C)C[S] + CS(=O)C[C]=O       76.7
C-C   C=C(C)CS[C]=O + [CH2]S(C)=O     81.0
C-S   [CH2]C(=O)SCC(=C)C + C[S]=O     47.5
C-S   C=C(C)CSC(=O)C[S]=O + [CH3]     55.6
C-H   [CH]=C(C)CSC(=O)CS(C)=O + [H]   112.9
C-H   [CH2]C(=C)CSC(=O)CS(C)=O + [H]  89.3
C-H   C=C(C)[CH]SC(=O)CS(C)=O + [H]   84.4
C-H   C=C(C)CSC(=O)[CH]S(C)=O + [H]   93.7
C-H   [CH2]S(=O)CC(=O)SCC(=C)C + [H]  101.9

### c1cc(-c2cnn[nH]2)ccn1

bond  radicals formed                enthalpy of homolysis (kcal/mol)
C-C   [c]1ccncc1 + [c]1cnn[nH]1      125.6
C-H   [c]1cc(-c2cnn[nH]2)ccn1 + [H]  107.9
C-H   [c]1cnccc1-c1cnn[nH]1 + [H]    112.4
C-H   [c]1nn[nH]c1-c1ccncc1 + [H]    119.5
N-H   C1=C(c2ccncc2)[N]N=N1 + [H]    101.1

### CC(=O)N1CCCC1=O

bond  radicals formed            enthalpy of homolysis (kcal/mol)
C-C   [CH3] + O=[C]N1CCCC1=O     91.1
C-N   C[C]=O + O=C1CCC[N]1       99.7
C-H   [CH2]C(=O)N1CCCC1=O + [H]  97.8
C-H   CC(=O)N1[CH]CCC1=O + [H]   95.1
C-H   CC(=O)N1C[CH]CC1=O + [H]   98.2
C-H   CC(=O)N1CC[CH]C1=O + [H]   94.1

### CC(C)(C)C1CCCCC1NCc1ccccc1

bond  radicals formed                       enthalpy of homolysis (kcal/mol)
C-C   [CH3] + C[C](C)C1CCCCC1NCc1ccccc1     82.9
C-C   C[C](C)C + [CH]1CCCCC1NCc1ccccc1      81.6
C-N   CC(C)(C)C1[CH]CCCC1 + [NH]Cc1ccccc1   81.2
C-N   CC(C)(C)C1CCCCC1[NH] + [CH2]c1ccccc1  69.9
C-C   [CH2]NC1CCCCC1C(C)(C)C + [c]1ccccc1   94.6
C-H   [CH2]C(C)(C)C1CCCCC1NCc1ccccc1 + [H]  100.7
C-H   CC(C)(C)[C]1CCCCC1NCc1ccccc1 + [H]    96.1
C-H   CC(C)(C)C1[CH]CCCC1NCc1ccccc1 + [H]   97.4
C-H   CC(C)(C)C1C[CH]CCC1NCc1ccccc1 + [H]   98.8
C-H   CC(C)(C)C1CC[CH]CC1NCc1ccccc1 + [H]   98.2
C-H   CC(C)(C)C1CCC[CH]C1NCc1ccccc1 + [H]   99.0
C-H   CC(C)(C)C1CCCC[C]1NCc1ccccc1 + [H]    93.1
N-H   CC(C)(C)C1CCCCC1[N]Cc1ccccc1 + [H]    93.6
C-H   CC(C)(C)C1CCCCC1N[CH]c1ccccc1 + [H]   79.1
C-H   CC(C)(C)C1CCCCC1NCc1[c]cccc1 + [H]    112.6
C-H   CC(C)(C)C1CCCCC1NCc1c[c]ccc1 + [H]    112.4
C-H   CC(C)(C)C1CCCCC1NCc1cc[c]cc1 + [H]    112.8